Calculated positions (pm) and forces (nN, ±0.014), a distorted molecule. Atoms in the order of the SMILES, hydrogens last

C=C(CO/C=C\c1ccncc1)CC(C)=O

Energy above the relaxed shape: 1796 zJ

C1: at (109.5, 375.6, 12.1); force (-7.640, -2.629, 9.270)
C2: at (27.1, 265.9, 12.6); force (5.161, -4.540, -5.790)
C3: at (-69.8, 214.9, 111.4); force (-8.965, 4.846, -10.009)
O4: at (-81.0, 74.6, 132.6); force (-8.851, 8.379, -6.873)
C5: at (4.5, 56.3, 215.5); force (13.711, -20.031, 6.066)
C6: at (69.9, -77.8, 213.0); force (-2.120, 1.575, -1.906)
C7: at (29.3, -203.2, 116.8); force (-13.269, 21.312, 4.396)
C8: at (109.6, -295.6, 105.3); force (14.400, -17.859, 1.907)
C9: at (85.9, -415.2, 46.3); force (-9.668, 3.035, -6.090)
N10: at (-38.8, -423.2, -38.1); force (9.640, -8.376, 1.965)
C11: at (-109.8, -326.4, -33.2); force (-12.212, 17.281, -0.411)
C12: at (-95.5, -195.8, 47.2); force (6.616, -8.183, -0.641)
C13: at (56.8, 153.0, -107.8); force (-4.173, 7.102, 3.618)
C14: at (-54.8, 134.6, -197.5); force (-14.543, 2.799, 0.191)
C15: at (-66.9, 6.0, -271.1); force (6.114, 3.855, -7.486)
O16: at (-170.6, 213.0, -199.5); force (10.436, -5.467, 0.082)
H17: at (179.6, 398.6, -56.2); force (3.194, 1.254, -3.538)
H18: at (93.4, 432.6, 112.4); force (1.271, -0.444, -3.381)
H19: at (-72.5, 294.8, 179.6); force (-0.763, -0.424, 4.222)
H20: at (-191.6, 242.5, 35.1); force (5.298, -1.159, 3.538)
H21: at (67.6, 114.8, 266.7); force (1.933, 5.482, 2.926)
H22: at (167.0, -94.8, 264.9); force (-1.763, 0.548, 0.002)
H23: at (197.8, -326.2, 169.5); force (-0.761, 3.285, -0.463)
H24: at (140.5, -500.3, 35.4); force (2.795, -3.056, 0.352)
H25: at (-216.6, -286.6, -101.1); force (4.289, -4.330, 1.780)
H26: at (-161.4, -114.7, 43.0); force (-1.302, 1.002, 0.044)
H27: at (132.6, 190.6, -164.7); force (4.031, 1.326, -2.104)
H28: at (78.3, 62.1, -67.8); force (1.588, -4.159, 2.087)
H29: at (-54.7, -91.8, -239.1); force (1.023, -2.287, 3.002)
H30: at (47.0, 24.1, -346.6); force (-4.714, -1.391, 2.926)
H31: at (-140.4, -2.1, -350.2); force (-0.750, 1.254, 0.315)